Computed conformers (gas phase, atoms numbered as in the SMILES, hydrogens last, from a machine-learned potential, ±0.1 kcal/mol):

NCc1conc1Br

conformer	shape	ΔE (kcal/mol)
1	H9-N1-C2-C3 -62°; N1-C2-C3-C4 -109°	0.00
2	H9-N1-C2-C3 171°; N1-C2-C3-C4 -14°	0.06
3	H9-N1-C2-C3 67°; N1-C2-C3-C4 -108°	1.12

NN[C@H]1OCc2csc(N)c2[C@@H]1F

conformer	shape	ΔE (kcal/mol)
1	H14-N1-N2-C3 86°; N1-N2-C3-O4 60°; S8-C9-N10-H21 -150°	0.00
2	H14-N1-N2-C3 -81°; N1-N2-C3-O4 67°; S8-C9-N10-H21 -22°	0.42
3	H14-N1-N2-C3 91°; N1-N2-C3-O4 49°; S8-C9-N10-H21 -141°	0.59
4	H14-N1-N2-C3 -90°; N1-N2-C3-O4 -50°; S8-C9-N10-H21 -150°	0.77
5	H14-N1-N2-C3 -81°; N1-N2-C3-O4 74°; S8-C9-N10-H21 -22°	1.55

NC(=O)CC(=O)NCC1CC1

conformer	shape	ΔE (kcal/mol)
1	H12-N1-C2-O3 169°; N1-C2-C4-C5 43°; C2-C4-C5-O6 -53°; C4-C5-N7-C8 179°; C5-N7-C8-C9 -151°; hydrogen bond N1-H···O6 2.01 Å	0.00
2	H12-N1-C2-O3 -168°; N1-C2-C4-C5 -44°; C2-C4-C5-O6 54°; C4-C5-N7-C8 -180°; C5-N7-C8-C9 -156°; hydrogen bond N1-H···O6 2.01 Å	0.05
3	H12-N1-C2-O3 168°; N1-C2-C4-C5 46°; C2-C4-C5-O6 -57°; C4-C5-N7-C8 -176°; C5-N7-C8-C9 84°; hydrogen bond N1-H···O6 2.03 Å	0.09
4	H12-N1-C2-O3 169°; N1-C2-C4-C5 42°; C2-C4-C5-O6 -51°; C4-C5-N7-C8 -178°; C5-N7-C8-C9 103°; hydrogen bond N1-H···O6 2.00 Å	0.11
5	H12-N1-C2-O3 176°; N1-C2-C4-C5 127°; C2-C4-C5-O6 -140°; C4-C5-N7-C8 -177°; C5-N7-C8-C9 85°; hydrogen bond N7-H···O3 2.00 Å	0.56